Conformers of C=CCS/C=C\C=O (computed, isolated molecules, atoms numbered as in the SMILES, hydrogens last, ±0.1 kcal/mol)

| conformer | shape | energy above the lowest (kcal/mol) |
| --- | --- | --- |
| 1 | C1-C2-C3-S4 -118°; C2-C3-S4-C5 63°; C3-S4-C5-C6 179°; C5-C6-C7-O8 0° | 0.00 |
| 2 | C1-C2-C3-S4 -118°; C2-C3-S4-C5 63°; C3-S4-C5-C6 171°; C5-C6-C7-O8 179° | 1.14 |
| 3 | C1-C2-C3-S4 2°; C2-C3-S4-C5 71°; C3-S4-C5-C6 -179°; C5-C6-C7-O8 180° | 2.35 |
| 4 | C1-C2-C3-S4 -118°; C2-C3-S4-C5 -76°; C3-S4-C5-C6 164°; C5-C6-C7-O8 178° | 2.57 |
| 5 | C1-C2-C3-S4 -114°; C2-C3-S4-C5 -166°; C3-S4-C5-C6 -177°; C5-C6-C7-O8 -180° | 2.77 |